# Bond strengths of CC(CC#N)CC#N (computed, gas phase, 298.15 K, from a machine-learned potential, ±0.02 eV)

bond	radicals formed	bond dissociation enthalpy (eV)
C-C	[CH3] + N#CC[CH]CC#N	4.012
C-C	C[CH]CC#N + [CH2]C#N	3.611
C-C	[CH2]C(C)CC#N + [C]#N	5.256
C-H	[CH2]C(CC#N)CC#N + [H]	4.459
C-H	C[C](CC#N)CC#N + [H]	4.320
C-H	CC([CH]C#N)CC#N + [H]	4.091